**Car of single atoms of O, O26, calculated**

Start (Å):
O -4.26 0.14 0.06
O -3.02 -0.05 -0.01
O -1.77 -0.09 -0.12
O -0.45 -0.06 0.09
O 0.87 -0.03 0.09
O 1.95 0.12 0.05
O 3.11 -0.04 -0.02
O 4.22 0.33 -0.12
O 4.20 1.66 -0.03
O 3.12 1.69 -0.08
O 2.07 1.85 0.06
O 1.54 3.07 -0.02
O 0.52 3.25 0.07
O -0.73 3.39 -0.02
O -1.82 3.16 -0.01
O -2.36 1.98 -0.01
O -3.37 1.64 -0.03
O -4.25 1.22 -0.00
O -1.38 -1.28 0.05
O -3.74 -1.30 0.06
O -3.12 -2.26 -0.08
O -1.96 -2.14 0.04
O 3.71 -1.24 -0.06
O 1.29 -1.27 0.04
O 1.80 -2.15 -0.05
O 3.09 -2.43 -0.08

Relaxed: 2 O3 and 10 O2 (oxygen)
Energy released: 140.7 eV, ±2%

Relaxed positions (Å):
O (-6.81, 0.57, -0.08); O (-3.75, 0.02, -0.82); O (-2.69, 0.56, -1.27); O (-1.92, 1.10, -0.41); O (0.89, -0.02, 0.17); O (2.04, -0.35, 0.28); O (5.04, -1.01, -0.16); O (6.18, -0.45, -0.17); O (6.50, 0.23, 0.85); O (4.17, 2.02, -0.54); O (3.58, 2.42, 0.43); O (2.37, 5.36, 0.10); O (1.33, 4.73, 0.07); O (-1.79, 4.92, 0.09); O (-2.60, 5.80, 0.18); O (-4.38, 3.00, -0.22); O (-4.86, 3.72, -1.07); O (-7.36, 1.64, -0.06); O (-1.55, -2.01, 0.09); O (-5.73, -2.31, 0.05); O (-4.71, -2.92, -0.16); O (-1.58, -3.21, 0.17); O (6.77, -3.49, 0.91); O (1.56, -3.52, 0.32); O (2.77, -3.50, 0.37); O (5.76, -4.12, 0.72)

Heated to 2200 K, 1.5 ps at each temperature: O3, 11 O2 (oxygen) and O

---

**Cube of single atoms of Br and K, K9Br9**

Start (Å):
Br (3.45, 0.04, -0.02); K (6.90, 0.06, -0.01); Br (7.12, 3.06, -0.02); Br (7.36, 6.56, 0.01); Br (4.59, 7.23, 0.06); Br (1.21, 7.29, -0.05); Br (0.06, 4.92, 0.14); Br (0.02, -0.02, 5.49); K (4.87, 0.02, 7.27); K (7.30, 1.17, 7.22); K (7.39, 4.54, 7.20); K (6.47, 7.32, 7.28); K (3.12, 7.19, 7.29); K (0.12, 6.89, 7.28); K (-0.03, 3.51, 7.29); K (7.26, -0.02, 3.61); Br (7.36, 7.27, 3.61); Br (0.05, 7.28, 3.65)

Relaxed: K9Br9
Energy released: 3202 kJ/mol, ±2%

Relaxed positions (Å):
Br (4.51, 1.60, 1.10); K (7.44, 2.65, 0.85); Br (8.30, 1.82, 3.67); Br (6.74, 5.60, 1.60); Br (4.55, 3.72, 5.19); Br (2.89, 7.54, 3.18); Br (0.67, 3.54, 2.73); Br (2.41, -0.17, 4.76); K (1.64, 0.69, 1.93); K (5.35, 0.80, 4.16); K (7.53, 4.72, 4.66); K (5.89, 8.33, 2.86); K (3.75, 6.63, 6.21); K (0.09, 6.36, 3.93); K (1.58, 2.71, 5.76); K (3.72, 4.56, 2.19); Br (6.72, 7.59, 5.71); Br (0.83, 5.60, 6.80)

---

**Fish of single atoms of Zn, Zn15**

Start (Å):
Zn 5.37 0.01 0.05
Zn 3.75 0.88 -0.03
Zn 1.99 1.72 0.03
Zn 0.22 2.45 0.05
Zn -1.24 1.69 -0.02
Zn -2.72 0.42 0.08
Zn -4.06 -0.86 -0.01
Zn -5.43 -1.89 0.05
Zn -5.34 0.00 0.01
Zn -5.46 1.89 0.01
Zn -4.15 0.81 -0.03
Zn -1.21 -1.65 -0.06
Zn 0.26 -2.61 -0.03
Zn 1.97 -1.78 0.04
Zn 3.79 -0.79 -0.12

Relaxed: Zn15
Energy released: 1855 kcal/mol, ±2%

Heated to 2200 K, 1.5 ps at each temperature: 15 Zn